## Computed enthalpies of isomers (gas phase, 298.15 K, machine-learned potential, ±1 kJ/mol)

### C7H16ClN2O3PS

isomer	relative enthalpy (kJ/mol)
CC[C@@]1(S(N)(=O)=O)NO[C@@H](Cl)[C@H]1P(C)C	11
CC[C@@]1(S(N)(=O)=O)NO[C@H](Cl)[C@H]1P(C)C	6
CC[C@@]1(S(N)(=O)=O)NO[C@H](Cl)[C@@H]1P(C)C	1
CC[C@@]1(S(N)(=O)=O)NO[C@@H](Cl)[C@@H]1P(C)C	0

### C6H6N2O3

isomer	relative enthalpy (kJ/mol)
COC(=O)CC(=O)/N=C\C#N	7
COC(=O)CC(=O)/N=C/C#N	0

### C12H12FN5O4S

isomer	relative enthalpy (kJ/mol)
COc1cc(C(=O)O)c(C)c(O[C@@H](C)F)c1/N=N\c1nnsn1	18
COc1cc(C(=O)O)c(C)c(O[C@@H](C)F)c1/N=N/c1nnsn1	0